**Computed enthalpies of isomers (gas phase, 298.15 K)**

C10H18O2 (±0.2 kcal/mol)

isomer: enthalpy above the lowest of these (kcal/mol)
- CC[C@H]1CCCC[C@@H]1C(=O)OC: 0.0
- CC[C@H]1CCCC[C@H]1C(=O)OC: 1.4

C9H13NO3 (±0.2 kcal/mol)

- COC[C@H]1C(=O)NC(=O)[C@@H]1C1CC1: 0.0
- COC[C@H]1C(=O)NC(=O)[C@H]1C1CC1: 1.0

C9H14O3 (±0.5 kcal/mol)

- C=CCC(=O)O[C@H](C)CC(C)=O: 0.0
- CC#CCC(=O)O[C@H](C)CCO: 24.9
- C#CCC[C@H](C)OC(=O)CCO: 27.5

C5H4FNO3 (±0.2 kcal/mol)

- C=C/C=C(\C(=O)F)[N+](=O)[O-]: 0.0
- C=C/C=C(/C(=O)F)[N+](=O)[O-]: 0.3

C9H9BrO2 (±0.5 kcal/mol)

- COC(=O)c1cc(C)cc(Br)c1: 0.0
- COC(=O)c1cccc(CBr)c1: 0.6
- CC(=O)c1cc(Br)ccc1CO: 10.8
- CC(=O)c1cccc(OCBr)c1: 15.5
- CC(=O)COc1cccc(Br)c1: 19.7

C11H13NOS (±0.6 kcal/mol)

- CS[C@H]1CC(=O)N(c2ccccc2)C1: 0.0
- CSc1cccc(/C=C/CC(N)=O)c1: 5.4
- CSc1cc2ccc(N(C)C)cc2o1: 26.6
- C=CCCOC(=S)Cc1ccncc1: 34.6